## Reaction thermochemistry, computed (isolated molecules, 298.15 K, ±0.02 to 0.05 eV)

| reaction | type | heat of reaction (eV) | ΔG (eV) |
| --- | --- | --- | --- |
| COC1CC=CCC1 + Br → COC1CCCC(Br)C1 | reverse of the loss of hydrogen bromide | -0.793 | -0.312 |
| COC1CCCC(N)C1 + Br → COC1CCCC(Br)C1 + N | reverse of the exchange of bromine for amino | -0.254 | -0.277 |
| COC1C=CCCC1 + Br → COC1CCCC(Br)C1 | reverse of the loss of hydrogen bromide | -0.849 | -0.370 |
| COC1CC(Cl)CC(Br)C1 + Cl → COC1CCCC(Br)C1 + ClCl | reverse of the chlorination of a saturated carbon | 1.350 | 1.327 |
| COC1(Cl)CCCC(Br)C1 + Cl → COC1CCCC(Br)C1 + ClCl | reverse of the chlorination of a saturated carbon | 1.526 | 1.473 |
| COC1CCCC(Cl)C1 + Br → COC1CCCC(Br)C1 + Cl | reverse of the exchange of bromine for chlorine | -0.082 | -0.082 |
| CON1CC(Cl)C(S(C)(=O)=O)C1 + Cl → CON1CCC(S(C)(=O)=O)C1 + ClCl | reverse of the chlorination of a saturated carbon | 1.219 | 1.193 |
| CON1CCC(S(C)(=O)=O)C1Cl + Cl → CON1CCC(S(C)(=O)=O)C1 + ClCl | reverse of the chlorination of a saturated carbon | 1.281 | 1.253 |
| CC(Cn1ccc(S(N)(=O)=O)n1)c1ccc(CO)cc1[N+](=O)[O-] + O → CC(Cn1ccc(S(N)(=O)=O)n1)c1ccc(CO)cc1 + O[N+](=O)[O-] | reverse of the nitration of the aromatic ring with nitric acid | 1.223 | 1.151 |
| CC(c1ccc(CO)cc1)C(Cl)n1ccc(S(N)(=O)=O)n1 + Cl → CC(Cn1ccc(S(N)(=O)=O)n1)c1ccc(CO)cc1 + ClCl | reverse of the chlorination of a saturated carbon | 1.088 | 1.053 |
| CCc1ccc(CO)cc1 + CCn1ccc(S(N)(=O)=O)n1 → CC(Cn1ccc(S(N)(=O)=O)n1)c1ccc(CO)cc1 + C | reverse of the exchange of groups with methane | -0.355 | -0.136 |
| CC(Cl)(Cn1ccc(S(N)(=O)=O)n1)c1ccc(CO)cc1 + Cl → CC(Cn1ccc(S(N)(=O)=O)n1)c1ccc(CO)cc1 + ClCl | reverse of the chlorination of a saturated carbon | 1.265 | 1.217 |
| CC(Cn1ccc(S(N)(=O)=O)n1)c1ccc(C=O)cc1 + [H][H] → CC(Cn1ccc(S(N)(=O)=O)n1)c1ccc(CO)cc1 | reverse of the loss of hydrogen from the alcohol | -0.700 | -0.317 |
| CC(Cn1ccc(S(N)(=O)=O)n1)c1ccc(CO)c(Cl)c1 + Cl → CC(Cn1ccc(S(N)(=O)=O)n1)c1ccc(CO)cc1 + ClCl | reverse of the chlorination of the aromatic ring | 1.198 | 1.190 |
| CC(Cn1cc(Cl)c(S(N)(=O)=O)n1)c1ccc(CO)cc1 + Cl → CC(Cn1ccc(S(N)(=O)=O)n1)c1ccc(CO)cc1 + ClCl | reverse of the chlorination of the aromatic ring | 1.057 | 1.013 |
| CC(Cn1ccc(S(N)(=O)=O)n1)c1ccc(CO)c([N+](=O)[O-])c1 + O → CC(Cn1ccc(S(N)(=O)=O)n1)c1ccc(CO)cc1 + O[N+](=O)[O-] | reverse of the nitration of the aromatic ring with nitric acid | 1.253 | 1.168 |
| C=CC + Cc1c[nH]c(=O)nc1N → C=CCc1c[nH]c(=O)nc1N + C | reverse of the exchange of groups with methane | -0.127 | -0.021 |
| CC(Br)Cc1c[nH]c(=O)nc1N → C=CCc1c[nH]c(=O)nc1N + Br | reverse of the addition of hydrogen bromide to the C=C bond | 0.806 | 0.337 |
| Nc1nc(=O)[nH]cc1CCCO → C=CCc1c[nH]c(=O)nc1N + O | reverse of the addition of water to the C=C bond | 0.439 | -0.076 |
| Nc1nc(=O)[nH]cc1CC1CC=CCC1 → C=CCc1c[nH]c(=O)nc1N + C=CC=C | reverse of the Diels-Alder reaction with 1,3-butadiene | 1.704 | 1.071 |
| C=C + CCc1c[nH]c(=O)nc1N → C=CCc1c[nH]c(=O)nc1N + C | reverse of the exchange of groups with methane | -0.265 | -0.215 |
| Nc1nc(=O)[nH]cc1CCCCl → C=CCc1c[nH]c(=O)nc1N + Cl | reverse of the addition of hydrogen chloride to the C=C bond | 0.647 | 0.177 |
| Nc1nc(=O)[nH]cc1CCCBr → C=CCc1c[nH]c(=O)nc1N + Br | reverse of the addition of hydrogen bromide to the C=C bond | 0.746 | 0.267 |
| CC(O)Cc1c[nH]c(=O)nc1N → C=CCc1c[nH]c(=O)nc1N + O | reverse of the addition of water to the C=C bond | 0.593 | 0.093 |
| NC(=S)NC(F)(F)Cl + Cl → NC(=S)NC(F)F + ClCl | reverse of the chlorination of a saturated carbon | 1.142 | 1.084 |
| NCC(N)(O)S(=O)CCl + Cl → CS(=O)C(N)(O)CN + ClCl | reverse of the chlorination of a saturated carbon | 1.004 | 0.992 |
| CS(=O)C(N)=CN + O → CS(=O)C(N)(O)CN | reverse of the loss of water | -0.524 | 0.021 |
| CS(=O)C(N)(O)C(N)Cl + Cl → CS(=O)C(N)(O)CN + ClCl | reverse of the chlorination of a saturated carbon | 1.390 | 1.368 |
| CN + CS(=O)C(C)(N)O → CS(=O)C(N)(O)CN + C | reverse of the exchange of groups with methane | -0.249 | -0.142 |
| CCN + CS(=O)C(N)O → CS(=O)C(N)(O)CN + C | reverse of the exchange of groups with methane | -0.435 | -0.296 |
| Nc1ccc(-c2cc(=O)[nH]cc2Cl)cc1 + Cl → Nc1ccc(-c2cc[nH]c(=O)c2)cc1 + ClCl | reverse of the chlorination of the aromatic ring | 1.064 | 1.042 |
| Nc1ccc(-c2cc(=O)[nH]cc2[N+](=O)[O-])cc1 + O → Nc1ccc(-c2cc[nH]c(=O)c2)cc1 + O[N+](=O)[O-] | reverse of the nitration of the aromatic ring with nitric acid | 1.061 | 0.995 |
| Nc1ccc(-c2cc[nH]c(=O)c2)c([N+](=O)[O-])c1 + O → Nc1ccc(-c2cc[nH]c(=O)c2)cc1 + O[N+](=O)[O-] | reverse of the nitration of the aromatic ring with nitric acid | 1.077 | 1.014 |
| Nc1ccc(-c2cc[nH]c(=O)c2)cc1Cl + Cl → Nc1ccc(-c2cc[nH]c(=O)c2)cc1 + ClCl | reverse of the chlorination of the aromatic ring | 1.315 | 1.281 |
| FC(F)(F)c1cccc(CC(S)Cl)c1 + Cl → FC(F)(F)c1cccc(CCS)c1 + ClCl | reverse of the chlorination of a saturated carbon | 1.204 | 1.161 |
| FC(F)(F)c1cc(CCS)ccc1Cl + Cl → FC(F)(F)c1cccc(CCS)c1 + ClCl | reverse of the chlorination of the aromatic ring | 1.127 | 1.095 |
| Cc1cccc(CCS)c1 + FC(F)F → FC(F)(F)c1cccc(CCS)c1 + C | reverse of the exchange of groups with methane | -0.232 | -0.116 |
| CCS + Cc1cccc(C(F)(F)F)c1 → FC(F)(F)c1cccc(CCS)c1 + C | reverse of the exchange of groups with methane | -0.140 | -0.002 |
| O=[N+]([O-])c1ccc(C(F)(F)F)cc1CCS + O → FC(F)(F)c1cccc(CCS)c1 + O[N+](=O)[O-] | reverse of the nitration of the aromatic ring with nitric acid | 1.141 | 1.069 |
| FC(F)(F)c1cccc(C(Cl)CS)c1 + Cl → FC(F)(F)c1cccc(CCS)c1 + ClCl | reverse of the chlorination of a saturated carbon | 1.271 | 1.240 |
| O=[N+]([O-])c1c(CCS)cccc1C(F)(F)F + O → FC(F)(F)c1cccc(CCS)c1 + O[N+](=O)[O-] | reverse of the nitration of the aromatic ring with nitric acid | 0.937 | 0.867 |
| FC(F)(F)c1ccc(Cl)c(CCS)c1 + Cl → FC(F)(F)c1cccc(CCS)c1 + ClCl | reverse of the chlorination of the aromatic ring | 1.272 | 1.244 |